Calculated reaction enthalpies from bond strengths (gas phase, 298.15 K, bond dissociation enthalpies in kcal/mol, machine-learned potential, ±0.5 kcal/mol):

CCCC(=O)OC(=O)CN + chloromethane (CCl) → CCCC(=O)OC + NCC(=O)Cl; broken O-C in CCCC(=O)OC(=O)CN 89.4, C-Cl in chloromethane (CCl) 83.6; formed O-C in CCCC(=O)OC 87.4, C-Cl in NCC(=O)Cl 84.4; ΔH 173.0 - 171.8 = 1.2 kcal/mol